**Calculated conformers (isolated molecules, atoms numbered as in the SMILES, hydrogens last, ±0.004 eV)**

**C#CCCNC(=O)[C@@H](N)OC(C)=O**

conformer	shape	ΔE (eV)
1	C2-C3-C4-N5 -59°; C3-C4-N5-C6 -71°; C4-N5-C6-O7 -9°; N5-C6-C8-N9 159°; C6-C8-N9-H21 168°; hydrogen bond N5-H···O13 2.08 Å	0.000
2	C2-C3-C4-N5 -61°; C3-C4-N5-C6 -79°; C4-N5-C6-O7 -3°; N5-C6-C8-N9 26°; C6-C8-N9-H21 -168°; hydrogen bond N9-H···O13 2.27 Å	0.051
3	C2-C3-C4-N5 179°; C3-C4-N5-C6 80°; C4-N5-C6-O7 -4°; N5-C6-C8-N9 157°; C6-C8-N9-H21 168°; hydrogen bond N5-H···O13 2.09 Å	0.071
4	C2-C3-C4-N5 60°; C3-C4-N5-C6 77°; C4-N5-C6-O7 6°; N5-C6-C8-N9 37°; C6-C8-N9-H21 -172°	0.099
5	C2-C3-C4-N5 60°; C3-C4-N5-C6 75°; C4-N5-C6-O7 6°; N5-C6-C8-N9 36°; C6-C8-N9-H21 -172°	0.099

**C=C[C@@H](NC(C)=O)O/C=C\CN**

conformer	shape	ΔE (eV)
1	C1-C2-C3-N4 -124°; C2-C3-N4-C5 -100°; C3-N4-C5-C6 -172°; C2-C3-O8-C9 173°; C3-O8-C9-C10 122°; hydrogen bond N4-H···N12 2.12 Å	0.000
2	C1-C2-C3-N4 -123°; C2-C3-N4-C5 -141°; C3-N4-C5-C6 -175°; C2-C3-O8-C9 169°; C3-O8-C9-C10 165°	0.009
3	C1-C2-C3-N4 -123°; C2-C3-N4-C5 -140°; C3-N4-C5-C6 -177°; C2-C3-O8-C9 169°; C3-O8-C9-C10 165°	0.013
4	C1-C2-C3-N4 21°; C2-C3-N4-C5 -141°; C3-N4-C5-C6 -177°; C2-C3-O8-C9 169°; C3-O8-C9-C10 164°	0.021
5	C1-C2-C3-N4 20°; C2-C3-N4-C5 -143°; C3-N4-C5-C6 -173°; C2-C3-O8-C9 171°; C3-O8-C9-C10 150°	0.057

**CC(C)(C)OB(O)c1cnc(Br)cn1**

conformer	shape	ΔE (eV)
1	C1-C2-O5-B6 -61°; C2-O5-B6-O7 0°; O5-B6-O7-H24 180°; O5-B6-C8-C9 1°; hydrogen bond O7-H···N14 2.24 Å	0.000
2	C1-C2-O5-B6 -121°; C2-O5-B6-O7 0°; O5-B6-O7-H24 -180°; O5-B6-C8-C9 0°; hydrogen bond O7-H···N14 2.22 Å	0.110
3	C1-C2-O5-B6 62°; C2-O5-B6-O7 -2°; O5-B6-O7-H24 175°; O5-B6-C8-C9 150°	0.312

**C=C/C=C(/C(=O)S(C)(=O)=O)c1cccs1**

conformer	shape	ΔE (eV)
1	C1-C2-C3-C4 -177°; C3-C4-C5-O6 174°; C4-C5-S7-C8 -177°; C3-C4-C11-C12 49°	0.000
2	C1-C2-C3-C4 177°; C3-C4-C5-O6 -177°; C4-C5-S7-C8 177°; C3-C4-C11-C12 130°	0.010
3	C1-C2-C3-C4 180°; C3-C4-C5-O6 177°; C4-C5-S7-C8 -179°; C3-C4-C11-C12 87°	0.021
4	C1-C2-C3-C4 179°; C3-C4-C5-O6 3°; C4-C5-S7-C8 -175°; C3-C4-C11-C12 109°	0.055

**C=C/C=C(\C(=O)S(C)(=O)=O)c1cccs1**

conformer	shape	ΔE (eV)
1	C1-C2-C3-C4 180°; C3-C4-C5-O6 -35°; C4-C5-S7-C8 -154°; C3-C4-C11-C12 143°	0.000
2	C1-C2-C3-C4 178°; C3-C4-C5-O6 -100°; C4-C5-S7-C8 167°; C3-C4-C11-C12 160°	0.043
3	C1-C2-C3-C4 -179°; C3-C4-C5-O6 95°; C4-C5-S7-C8 -165°; C3-C4-C11-C12 31°	0.084
4	C1-C2-C3-C4 -178°; C3-C4-C5-O6 -61°; C4-C5-S7-C8 -15°; C3-C4-C11-C12 162°	0.092
5	C1-C2-C3-C4 -177°; C3-C4-C5-O6 105°; C4-C5-S7-C8 -168°; C3-C4-C11-C12 -37°	0.102

**CC(=O)O[C@@H](N)C(=O)OCF**

conformer	shape	ΔE (eV)
1	C1-C2-O4-C5 -177°; C2-O4-C5-N6 -71°; O4-C5-N6-H16 66°; O4-C5-C7-O8 38°; C5-C7-O9-C10 -179°	0.000
2	C1-C2-O4-C5 180°; C2-O4-C5-N6 -178°; O4-C5-N6-H16 -65°; O4-C5-C7-O8 144°; C5-C7-O9-C10 -176°	0.015
3	C1-C2-O4-C5 179°; C2-O4-C5-N6 -178°; O4-C5-N6-H16 -65°; O4-C5-C7-O8 -42°; C5-C7-O9-C10 178°	0.020
4	C1-C2-O4-C5 177°; C2-O4-C5-N6 176°; O4-C5-N6-H16 73°; O4-C5-C7-O8 -31°; C5-C7-O9-C10 174°	0.029
5	C1-C2-O4-C5 179°; C2-O4-C5-N6 -177°; O4-C5-N6-H16 -67°; O4-C5-C7-O8 145°; C5-C7-O9-C10 180°	0.065